Computed heats of reaction (gas phase, 298.15 K, ±4 kJ/mol)

reaction: reaction enthalpy (kJ/mol)
FC(F)(F)OCCc1cccs1 + O[N+](=O)[O-] (nitric acid) = O=[N+]([O-])c1ccc(CCOC(F)(F)F)s1 + O (water): -110